Deprotonation enthalpies, computed (isolated molecules, 298.15 K, from a machine-learned potential, ±0.5 kcal/mol)

C#Cc1ncc(C=O)cn1:

{"ion_formed": "[C-]#Cc1ncc(C=O)cn1", "atom": "C", "deprotonation_enthalpy_kcal_per_mol": 357.7}

O=S(=O)(c1nnn[nH]1)N(COC1CCCCN1)c1nnn[nH]1:

{"ion_formed": "O=S(=O)(c1nnn[n-]1)N(COC1CCCCN1)c1nnn[nH]1", "atom": "N", "deprotonation_enthalpy_kcal_per_mol": 301.4}
{"ion_formed": "O=S(=O)(c1nnn[nH]1)N(COC1CCCCN1)c1nnn[n-]1", "atom": "N", "deprotonation_enthalpy_kcal_per_mol": 306.8}

Nc1cccc2ccc(Cl)cc12:

{"ion_formed": "[NH-]c1cccc2ccc(Cl)cc12", "atom": "N", "deprotonation_enthalpy_kcal_per_mol": 354.7}